**Calculated heats of reaction (gas phase, 298.15 K, ±0.5 to 1.1 kcal/mol)**

| reaction | type | ΔH (kcal/mol) |
| --- | --- | --- |
| CSCC(=O)F + ClCl ⇌ CSC(Cl)C(=O)F + Cl | chlorination of a saturated carbon | -24.4 |
| CSCC(=O)F + C ⇌ CC(=O)F + CSC | exchange of groups with methane | 0.4 |
| C1CCC2CCCC2C1 + ClCl ⇌ ClC1CC2CCCCC2C1 + Cl | chlorination of a saturated carbon | -31.4 |
| C1CCC2CCCC2C1 + ClCl ⇌ ClC1CCC2CCCCC12 + Cl | chlorination of a saturated carbon | -32.1 |
| CC(CBr)c1ccccc1 + ClCl ⇌ CC(Cl)(CBr)c1ccccc1 + Cl | chlorination of a saturated carbon | -29.9 |
| CC(CBr)c1ccccc1 + Cl ⇌ CC(CCl)c1ccccc1 + Br | exchange of bromine for chlorine | 2.1 |
| CCC=CC=CCCO ⇌ CCC=CC=CCC=O + [H][H] | loss of hydrogen from the alcohol | 18.5 |
| CCC=CC=CCCO + Br ⇌ CCC=CCC(Br)CCO | addition of hydrogen bromide to the C=C bond | -12.3 |
| NNC1CC(C#Cc2cnccc2S(N)(=O)=O)CCS1 + C ⇌ C#CC1CCSC(NN)C1 + Cc1cnccc1S(N)(=O)=O | exchange of groups with methane | 7.7 |
| NNC1CC(C#Cc2cnccc2S(N)(=O)=O)CCS1 + ClCl ⇌ NNC1(Cl)CC(C#Cc2cnccc2S(N)(=O)=O)CCS1 + Cl | chlorination of a saturated carbon | -32.9 |
| CC(=O)CCC(C)(C)NC(C)Cc1conn1 + ClCl ⇌ CC(=O)CCC(C)(CCl)NC(C)Cc1conn1 + Cl | chlorination of a saturated carbon | -26.8 |
| CC(=O)CCC(C)(C)NC(C)Cc1conn1 + C#N ⇌ CC(Cc1conn1)NC(C)(C)CCC(C)(O)C#N | addition of hydrogen cyanide to the carbonyl group | -7.8 |
| OB(O)C1C=C(CCl)C1 + O ⇌ OB(O)C1CC(O)(CCl)C1 | addition of water to the C=C bond | -16.7 |
| OB(O)C1C=C(CCl)C1 + O ⇌ OB(O)C1CC(CCl)C1O | addition of water to the C=C bond | -15.8 |
| O=C(CC1CCC1)OO[N+](=O)[O-] + ClCl ⇌ O=C(CC1(Cl)CCC1)OO[N+](=O)[O-] + Cl | chlorination of a saturated carbon | -31.5 |
| O=C(CC1CCC1)OO[N+](=O)[O-] + [H][H] ⇌ CCC(C)CC(=O)OO[N+](=O)[O-] | opening of the four-membered ring with hydrogen | -35.5 |